## Calculated conformers (isolated molecules, atoms numbered as in the SMILES, hydrogens last, ±0.4 kJ/mol)

### Cc1ccc([C@@H]2COC(=O)[C@H]2B(O)O)cc1

{"conformer": "1", "shape": "C4-C5-C6-C7 55°; C9-C11-B12-O13 152°; C11-B12-O13-H26 179°; C11-B12-O14-H27 6°; hydrogen bond O14-H···O10 1.96 Å", "relative_energy_kj_per_mol": 0.00}
{"conformer": "2", "shape": "C4-C5-C6-C7 42°; C9-C11-B12-O13 145°; C11-B12-O13-H26 178°; C11-B12-O14-H27 5°; hydrogen bond O14-H···O10 2.11 Å", "relative_energy_kj_per_mol": 4.18}
{"conformer": "3", "shape": "C4-C5-C6-C7 58°; C9-C11-B12-O13 -20°; C11-B12-O13-H26 2°; C11-B12-O14-H27 1°; hydrogen bond O13-H···O10 1.98 Å", "relative_energy_kj_per_mol": 5.86}
{"conformer": "4", "shape": "C4-C5-C6-C7 -62°; C9-C11-B12-O13 74°; C11-B12-O13-H26 -178°; C11-B12-O14-H27 177°", "relative_energy_kj_per_mol": 32.68}
{"conformer": "5", "shape": "C4-C5-C6-C7 -117°; C9-C11-B12-O13 78°; C11-B12-O13-H26 -178°; C11-B12-O14-H27 177°", "relative_energy_kj_per_mol": 33.34}

### COC(=O)c1[nH]cc(C(C)=O)c1Cc1cnncn1

{"conformer": "1", "shape": "C1-O2-C3-O4 3°; O2-C3-C5-N6 -175°; C7-C8-C9-C10 1°; C8-C12-C13-C14 -80°; C12-C13-C14-C15 117°", "relative_energy_kj_per_mol": 0.00}
{"conformer": "2", "shape": "C1-O2-C3-O4 0°; O2-C3-C5-N6 -177°; C7-C8-C9-C10 -10°; C8-C12-C13-C14 97°; C12-C13-C14-C15 -39°", "relative_energy_kj_per_mol": 1.66}
{"conformer": "3", "shape": "C1-O2-C3-O4 0°; O2-C3-C5-N6 3°; C7-C8-C9-C10 0°; C8-C12-C13-C14 -73°; C12-C13-C14-C15 124°", "relative_energy_kj_per_mol": 4.37}
{"conformer": "4", "shape": "C1-O2-C3-O4 -1°; O2-C3-C5-N6 -178°; C7-C8-C9-C10 3°; C8-C12-C13-C14 105°; C12-C13-C14-C15 143°", "relative_energy_kj_per_mol": 4.77}
{"conformer": "5", "shape": "C1-O2-C3-O4 0°; O2-C3-C5-N6 2°; C7-C8-C9-C10 -3°; C8-C12-C13-C14 70°; C12-C13-C14-C15 16°", "relative_energy_kj_per_mol": 6.92}

### C#CC/N=C/C=C/Cc1ccccc1

{"conformer": "1", "shape": "C2-C3-N4-C5 117°; N4-C5-C6-C7 179°; C6-C7-C8-C9 118°; C7-C8-C9-C10 118°", "relative_energy_kj_per_mol": 0.00}
{"conformer": "2", "shape": "C2-C3-N4-C5 119°; N4-C5-C6-C7 -179°; C6-C7-C8-C9 121°; C7-C8-C9-C10 109°", "relative_energy_kj_per_mol": 0.13}
{"conformer": "3", "shape": "C2-C3-N4-C5 -120°; N4-C5-C6-C7 -180°; C6-C7-C8-C9 119°; C7-C8-C9-C10 108°", "relative_energy_kj_per_mol": 0.14}
{"conformer": "4", "shape": "C2-C3-N4-C5 -118°; N4-C5-C6-C7 -179°; C6-C7-C8-C9 2°; C7-C8-C9-C10 90°", "relative_energy_kj_per_mol": 0.17}
{"conformer": "5", "shape": "C2-C3-N4-C5 -115°; N4-C5-C6-C7 -178°; C6-C7-C8-C9 -115°; C7-C8-C9-C10 -114°", "relative_energy_kj_per_mol": 0.21}

### C#CC/N=C\C=C\Cc1ccccc1

{"conformer": "1", "shape": "C2-C3-N4-C5 73°; N4-C5-C6-C7 179°; C6-C7-C8-C9 1°; C7-C8-C9-C10 88°", "relative_energy_kj_per_mol": 0.00}
{"conformer": "2", "shape": "C2-C3-N4-C5 -71°; N4-C5-C6-C7 178°; C6-C7-C8-C9 115°; C7-C8-C9-C10 -62°", "relative_energy_kj_per_mol": 1.56}
{"conformer": "3", "shape": "C2-C3-N4-C5 -73°; N4-C5-C6-C7 -178°; C6-C7-C8-C9 119°; C7-C8-C9-C10 -63°", "relative_energy_kj_per_mol": 1.64}
{"conformer": "4", "shape": "C2-C3-N4-C5 72°; N4-C5-C6-C7 179°; C6-C7-C8-C9 118°; C7-C8-C9-C10 99°", "relative_energy_kj_per_mol": 2.72}
{"conformer": "5", "shape": "C2-C3-N4-C5 -180°; N4-C5-C6-C7 180°; C6-C7-C8-C9 0°; C7-C8-C9-C10 89°", "relative_energy_kj_per_mol": 3.99}

### Cc1ccc(NC(=S)NF)cc1

{"conformer": "1", "shape": "C4-C5-N6-C7 33°; C5-N6-C7-S8 -2°; N6-C7-N9-F10 -29°", "relative_energy_kj_per_mol": 0.00}
{"conformer": "2", "shape": "C4-C5-N6-C7 175°; C5-N6-C7-S8 -1°; N6-C7-N9-F10 -28°", "relative_energy_kj_per_mol": 1.26}
{"conformer": "3", "shape": "C4-C5-N6-C7 154°; C5-N6-C7-S8 161°; N6-C7-N9-F10 -42°", "relative_energy_kj_per_mol": 12.97}
{"conformer": "4", "shape": "C4-C5-N6-C7 -50°; C5-N6-C7-S8 -174°; N6-C7-N9-F10 -163°", "relative_energy_kj_per_mol": 27.28}
{"conformer": "5", "shape": "C4-C5-N6-C7 158°; C5-N6-C7-S8 -9°; N6-C7-N9-F10 174°", "relative_energy_kj_per_mol": 33.75}

### c1cncc(C[C@@H]2CCO[C@H](SCC3CCCCC3)C2)c1

{"conformer": "1", "shape": "C4-C5-C6-C7 87°; C5-C6-C7-C8 64°; O10-C11-S12-C13 82°; C11-S12-C13-C14 -76°; S12-C13-C14-C15 -42°", "relative_energy_kj_per_mol": 0.00}
{"conformer": "2", "shape": "C4-C5-C6-C7 79°; C5-C6-C7-C8 -175°; O10-C11-S12-C13 -59°; C11-S12-C13-C14 127°; S12-C13-C14-C15 166°", "relative_energy_kj_per_mol": 4.54}
{"conformer": "3", "shape": "C4-C5-C6-C7 -100°; C5-C6-C7-C8 -175°; O10-C11-S12-C13 65°; C11-S12-C13-C14 101°; S12-C13-C14-C15 -66°", "relative_energy_kj_per_mol": 5.23}
{"conformer": "4", "shape": "C4-C5-C6-C7 -77°; C5-C6-C7-C8 -63°; O10-C11-S12-C13 83°; C11-S12-C13-C14 -70°; S12-C13-C14-C15 -39°", "relative_energy_kj_per_mol": 6.91}
{"conformer": "5", "shape": "C4-C5-C6-C7 79°; C5-C6-C7-C8 -172°; O10-C11-S12-C13 61°; C11-S12-C13-C14 80°; S12-C13-C14-C15 68°", "relative_energy_kj_per_mol": 9.31}